Computed enthalpies of isomers (gas phase, 298.15 K, ±1 kJ/mol)

C6H11BO2

isomer	relative enthalpy (kJ/mol)
C=C(C)/C=C(/C)B(O)O	0.0
C=C(C)/C=C(\C)B(O)O	4.0

C15H20O2

isomer	relative enthalpy (kJ/mol)
Cc1ccc(C(=O)/C=C\[C@@H](O)C(C)(C)C)cc1	0.0
Cc1ccc(C(=O)/C=C/[C@@H](O)C(C)(C)C)cc1	1.5

C15H19N3OS

isomer	relative enthalpy (kJ/mol)
N#Cc1cnncc1CS[C@@H]1CCC[C@H]2COC[C@H]2C1	0.0
N#Cc1cnncc1CS[C@@H]1CCC[C@@H]2COC[C@H]2C1	1.3
N#Cc1cnncc1CS[C@@H]1CCC[C@H]2COC[C@@H]2C1	1.8
N#Cc1cnncc1CS[C@@H]1CCC[C@@H]2COC[C@@H]2C1	2.1

C6H10O3

isomer	relative enthalpy (kJ/mol)
O=C(O)C[C@@H]1C[C@H]1CO	0.0
O=C(O)C[C@@H]1C[C@@H]1CO	4.8